# Enthalpies of isomers (calculated, gas phase, 298.15 K)

## C5H5F3 (±0.008 eV)

isomer,relative enthalpy (eV)
C=C(F)/C=C/C(F)F,0.000
C=C(F)/C=C\C(F)F,0.104

## C5H8FNO2 (±0.008 eV)

isomer,relative enthalpy (eV)
CN(/C=C/F)CC(=O)O,0.037
CN(/C=C\F)CC(=O)O,0.000

## C14H15NOS (±0.012 eV)

isomer,relative enthalpy (eV)
C[S@@](=O)[C@H](c1ccccc1)c1ccc(N)cc1,0.001
C[S@@](=O)[C@@H](c1ccccc1)c1ccc(N)cc1,0.000

## C7H12O (±0.016 eV)

isomer,relative enthalpy (eV)
CO[C@@H]1C[C@@H]2CC[C@@H]21,1.237
C=C[C@@H]1CCCOC1,0.000

## C9H10N8O2S2 (±0.013 eV)

isomer,relative enthalpy (eV)
C=C(C(N)=O)n1nc(/C=N\O)nc1N(CS)c1ncns1,0.040
C=C(C(N)=O)n1nc(/C=N/O)nc1N(CS)c1ncns1,0.000

## C5H9NO2S (±0.008 eV)

isomer,relative enthalpy (eV)
O=[N+]([O-])[C@@H]1CCC[C@@H]1S,0.023
O=[N+]([O-])[C@@H]1CCC[C@H]1S,0.000